Conformers (calculated, isolated molecules, atoms numbered as in the SMILES, hydrogens last, ±0.4 kJ/mol)

C=C/C=C\C=C/c1ccc(OC)cc1

conformer: shape | relative energy (kJ/mol)
1: C1-C2-C3-C4 179°; C3-C4-C5-C6 172°; C5-C6-C7-C8 145°; C9-C10-O11-C12 -180° | 0.00
2: C1-C2-C3-C4 -180°; C3-C4-C5-C6 -172°; C5-C6-C7-C8 -145°; C9-C10-O11-C12 0° | 0.18
3: C1-C2-C3-C4 -36°; C3-C4-C5-C6 168°; C5-C6-C7-C8 -34°; C9-C10-O11-C12 1° | 10.54
4: C1-C2-C3-C4 177°; C3-C4-C5-C6 -51°; C5-C6-C7-C8 151°; C9-C10-O11-C12 -2° | 12.48
5: C1-C2-C3-C4 -175°; C3-C4-C5-C6 51°; C5-C6-C7-C8 -152°; C9-C10-O11-C12 179° | 12.49

COC(=O)[C@H]1COCN[C@H]1C(C)(C)CS(N)(=O)=O

1: C1-O2-C3-O4 -1°; O2-C3-C5-C6 -59°; N9-C10-C11-C12 53°; C10-C11-C14-S15 66°; C11-C14-S15-N16 78°; C3 on C5 axial; C11 on C10 equatorial | 0.00
2: C1-O2-C3-O4 0°; O2-C3-C5-C6 -66°; N9-C10-C11-C12 177°; C10-C11-C14-S15 167°; C11-C14-S15-N16 -78°; C3 on C5 axial; C11 on C10 equatorial | 2.60
3: C1-O2-C3-O4 0°; O2-C3-C5-C6 -65°; N9-C10-C11-C12 55°; C10-C11-C14-S15 -61°; C11-C14-S15-N16 79°; C3 on C5 axial; C11 on C10 equatorial | 4.23
4: C1-O2-C3-O4 1°; O2-C3-C5-C6 -64°; N9-C10-C11-C12 60°; C10-C11-C14-S15 67°; C11-C14-S15-N16 -70°; C3 on C5 axial; C11 on C10 equatorial | 7.85
5: C1-O2-C3-O4 1°; O2-C3-C5-C6 -49°; N9-C10-C11-C12 53°; C10-C11-C14-S15 62°; C11-C14-S15-N16 178°; C3 on C5 axial; C11 on C10 equatorial | 17.46

OC[C@H]1C[C@H](Cc2ccccc2)CO1

1: H15-O1-C2-C3 -55°; O1-C2-C3-C4 -57°; C4-C5-C6-C7 -179°; C5-C6-C7-C8 -76° | 0.00
2: H15-O1-C2-C3 49°; O1-C2-C3-C4 -176°; C4-C5-C6-C7 -177°; C5-C6-C7-C8 -79° | 1.06
3: H15-O1-C2-C3 -55°; O1-C2-C3-C4 -57°; C4-C5-C6-C7 62°; C5-C6-C7-C8 -105° | 1.31
4: H15-O1-C2-C3 46°; O1-C2-C3-C4 -170°; C4-C5-C6-C7 64°; C5-C6-C7-C8 -101°; hydrogen bond O1-H···O14 2.21 Å | 2.18
5: H15-O1-C2-C3 48°; O1-C2-C3-C4 -170°; C4-C5-C6-C7 -179°; C5-C6-C7-C8 -78°; hydrogen bond O1-H···O14 2.23 Å | 2.30

C[C@H](Br)CC(F)F

1: C1-C2-C4-C5 -174°; C2-C4-C5-F6 179° | 0.00
2: C1-C2-C4-C5 59°; C2-C4-C5-F6 171° | 6.08
3: C1-C2-C4-C5 -63°; C2-C4-C5-F6 -58° | 6.14
4: C1-C2-C4-C5 -70°; C2-C4-C5-F6 -171° | 9.08
5: C1-C2-C4-C5 -157°; C2-C4-C5-F6 -62° | 13.47

O=C(Nc1ccnnc1)c1nccnn1

1: O1-C2-N3-C4 0°; C2-N3-C4-C5 -1°; O1-C2-C10-N11 0° | 0.00
2: O1-C2-N3-C4 0°; C2-N3-C4-C5 178°; O1-C2-C10-N11 1°; hydrogen bond N3-H···N15 2.10 Å | 5.64
3: O1-C2-N3-C4 0°; C2-N3-C4-C5 0°; O1-C2-C10-N11 180°; hydrogen bond N3-H···N11 2.13 Å | 6.95
4: O1-C2-N3-C4 0°; C2-N3-C4-C5 -180°; O1-C2-C10-N11 -180°; hydrogen bond N3-H···N11 2.11 Å | 13.66

C[C@H](c1cc(N)nn1C(=O)O)[C@@H]1CCc2onnc21

1: C1-C2-C3-C4 -35°; C4-C5-N6-H25 -164°; N7-N8-C9-O10 -179°; N8-C9-O11-H27 -1°; C1-C2-C12-C13 -82°; hydrogen bond O11-H···N7 1.90 Å | 0.00
2: C1-C2-C3-C4 -45°; C4-C5-N6-H25 164°; N7-N8-C9-O10 -178°; N8-C9-O11-H27 0°; C1-C2-C12-C13 -177°; hydrogen bond O11-H···N7 1.89 Å | 0.44
3: C1-C2-C3-C4 -19°; C4-C5-N6-H25 33°; N7-N8-C9-O10 178°; N8-C9-O11-H27 1°; C1-C2-C12-C13 68°; hydrogen bond O11-H···N7 1.91 Å | 5.22
4: C1-C2-C3-C4 -92°; C4-C5-N6-H25 34°; N7-N8-C9-O10 177°; N8-C9-O11-H27 1°; C1-C2-C12-C13 -176°; hydrogen bond O11-H···N7 1.90 Å | 5.41
5: C1-C2-C3-C4 -107°; C4-C5-N6-H25 -165°; N7-N8-C9-O10 -177°; N8-C9-O11-H27 -1°; C1-C2-C12-C13 48°; hydrogen bond O11-H···N7 1.91 Å | 9.44